## Geometry (calculated, gas phase, Å, at the energy minimum)

### NC(=O)COC(=O)NCCc1ccccc1, C11H14N2O3

30
C11H14N2O3
C -0.40 -0.89 4.17
O 1.41 0.61 -1.67
H 0.19 0.07 -4.13
C -1.85 -0.88 0.66
H -1.56 -2.25 2.99
O -0.72 0.16 -2.31
H 1.25 0.03 -5.52
H 0.61 2.18 3.18
C 0.22 0.36 4.23
H 0.74 0.66 5.12
H -2.72 -1.49 0.90
C -0.91 -1.70 -0.23
H -0.61 1.49 1.14
H -1.44 -2.00 -1.14
O 2.85 1.71 -4.56
C 1.47 1.68 -2.61
C -1.16 -0.43 1.92
H 0.52 2.20 -2.64
N 0.28 -0.99 -0.62
C -0.55 0.82 1.99
C 0.24 -0.05 -1.59
H 2.26 2.34 -2.25
H 1.06 -0.94 0.02
C 0.14 1.21 3.14
H -0.60 -2.61 0.29
C 1.87 1.24 -4.01
C -1.08 -1.28 3.02
H -2.19 -0.02 0.09
H -0.35 -1.56 5.02
N 1.06 0.31 -4.58

Rotational constants (GHz): 1.281, 0.228, 0.205

### COCOC(=O)CP(C)C, C6H13O3P

23
C6H13O3P
H 1.50 -0.92 1.38
H 1.88 1.06 2.49
H 0.55 0.39 -3.74
H 0.46 -2.16 2.16
H 0.48 2.38 -1.64
H 0.83 0.96 -0.63
P -1.17 0.67 -2.07
O 0.14 -2.08 -0.44
H -2.48 -0.19 -0.22
C -0.62 -1.22 -0.06
H -2.19 -1.43 -1.46
O 0.56 -0.41 3.14
C 0.01 -0.30 -3.09
H -0.54 -0.99 -3.72
H 0.15 1.49 2.41
H 0.72 -0.86 -2.48
C -1.73 -0.64 -0.87
O -0.53 -0.65 1.15
C 0.91 0.96 2.99
H 0.97 1.37 3.99
C 0.58 -1.10 1.95
H -0.49 2.07 -0.20
C 0.03 1.60 -1.03

Rotational constants (GHz): 1.967, 0.634, 0.552

### C/N=N/CC1CCC1, C6H12N2

20
C6H12N2
C 0.26 0.70 -1.27
C -0.23 2.12 -1.60
C -0.77 2.22 -0.15
H -1.05 2.10 -2.32
H 0.62 0.40 1.55
N 0.91 -1.86 1.11
H -1.10 0.18 1.96
H 1.73 -3.46 0.09
C -0.34 0.01 1.20
H 0.51 2.86 -1.92
C 1.00 -3.30 0.87
H 0.18 -0.07 -2.03
H 0.03 -3.72 0.60
N -0.25 -1.43 0.99
H 1.28 0.71 -0.88
H 1.38 -3.76 1.78
H -1.70 0.27 -0.44
C -0.75 0.68 -0.10
H -0.01 2.64 0.52
H -1.71 2.73 0.02

Rotational constants (GHz): 5.580, 0.987, 0.892

### CC(=O)OCC(=N)OCc1ccc(C)cc1, C12H15NO3

31
C12H15NO3
H 1.30 -4.15 4.09
H -1.67 1.14 0.98
C -0.60 0.94 0.98
H 2.23 -1.01 4.12
C -0.15 2.36 -5.91
H -0.58 -0.16 -2.81
C 0.87 -3.32 4.65
H -0.09 1.88 1.21
H -0.09 1.93 -6.91
C -1.06 -1.25 2.12
H 1.60 0.79 2.56
C 0.49 -2.20 3.72
C 1.31 -1.09 3.56
H 1.62 -2.99 5.37
H -1.12 2.83 -5.75
H 0.01 -3.70 5.19
H 1.04 0.49 -2.57
C 0.95 -0.07 2.68
H 0.62 3.12 -5.80
O -0.25 1.71 -3.66
O -0.21 0.50 -0.33
N -1.00 2.50 -1.13
C -0.02 0.76 -2.62
C -0.70 -2.26 2.99
H -1.36 -3.12 3.12
C -0.23 -0.14 1.95
H -1.98 -1.31 1.57
C -0.46 1.37 -1.32
H -1.09 2.98 -2.02
O 0.53 0.18 -5.12
C 0.09 1.28 -4.90

Rotational constants (GHz): 1.554, 0.164, 0.156

### CCOc1sncc1C(=O)N[C@H]1CS[C@H](Cl)[C@H]1OC(F)(F)F, C11H12ClF3N2O3S2

34
C11H12ClF3N2O3S2
H -1.14 -0.43 -3.13
C -0.43 0.18 2.00
H -2.00 1.48 1.26
F -2.44 -3.26 0.65
C -0.20 -0.84 -3.48
C 3.32 2.56 -0.18
C 0.92 0.15 -3.28
H -0.39 -2.00 1.83
S 3.14 1.99 -2.53
C 2.21 1.69 -0.19
H -0.29 -1.07 -4.54
H 0.74 1.08 -3.81
C 1.46 1.35 1.04
Cl -1.24 -1.93 4.41
C 1.97 1.27 -1.49
N 3.91 2.81 -1.33
C -1.88 -2.30 -0.09
H -1.19 2.07 2.74
C -1.10 -1.17 1.83
N 0.42 0.49 0.89
H 0.18 0.14 2.90
H 0.00 -1.76 -2.94
C -2.10 -1.30 2.97
H 0.13 0.22 -0.04
O 1.00 0.44 -1.87
C -1.56 1.19 2.22
F -2.62 -2.11 -1.17
H 3.70 3.03 0.72
S -2.81 0.34 3.23
F -0.68 -2.75 -0.47
H -2.89 -2.01 2.76
H 1.88 -0.26 -3.59
O -1.80 -1.13 0.57
O 1.77 1.82 2.12

Rotational constants (GHz): 0.327, 0.143, 0.110

### CCOc1sncc1C(=O)N[C@H]1CS[C@H](Cl)[C@@H]1OC(F)(F)F, C11H12ClF3N2O3S2

34
C11H12ClF3N2O3S2
H 0.42 0.34 2.58
H 0.56 0.09 -4.05
O 0.84 2.83 1.40
C 0.71 2.04 0.48
H -2.01 -0.76 1.12
S 2.19 2.26 -3.22
F -1.61 -3.59 1.48
O 0.83 0.24 -2.01
C -0.79 -2.89 0.68
N 2.48 3.64 -2.36
C -1.45 1.41 2.57
H -0.63 -1.78 -2.89
O -0.25 -1.83 1.29
C 1.35 1.47 -1.95
H 0.91 -2.38 -2.28
N -0.02 0.90 0.61
H -2.48 -1.94 3.18
H -2.10 1.85 1.81
H 2.11 -0.52 -3.44
H 0.57 -2.41 -4.01
S -2.47 0.39 3.70
C -0.45 0.47 1.92
Cl -0.44 -1.76 4.29
C 0.43 -1.84 -3.09
F -1.52 -2.54 -0.39
H -0.96 2.20 3.12
C 1.31 2.30 -0.85
H 0.09 0.20 -0.11
C -1.17 -0.86 1.81
C 1.97 3.51 -1.15
C -1.73 -1.17 3.19
H 2.08 4.32 -0.44
F 0.18 -3.68 0.28
C 1.03 -0.47 -3.25

Rotational constants (GHz): 0.327, 0.144, 0.108